## Reaction thermochemistry (computed, isolated molecules, 298.15 K, ±0.5 kcal/mol)

{"reaction": "CC1(NO)CC(Cl)S1 + hydrogen chloride, Cl = CC1(NO)CCS1 + chlorine, ClCl", "type": "reverse of the chlorination of a saturated carbon", "reaction_enthalpy_kcal_per_mol": 29.4, "delta_g_kcal_per_mol": 28.7}
{"reaction": "CC1(NO)SCC1Cl + hydrogen chloride, Cl = CC1(NO)CCS1 + chlorine, ClCl", "type": "reverse of the chlorination of a saturated carbon", "reaction_enthalpy_kcal_per_mol": 30.2, "delta_g_kcal_per_mol": 29.6}
{"reaction": "ONC1(CCl)CS1 + hydrogen chloride, Cl = CC1(NO)CS1 + chlorine, ClCl", "type": "reverse of the chlorination of a saturated carbon", "reaction_enthalpy_kcal_per_mol": 26.7, "delta_g_kcal_per_mol": 26.2}
{"reaction": "CC1(NO)SC1Cl + hydrogen chloride, Cl = CC1(NO)CS1 + chlorine, ClCl", "type": "reverse of the chlorination of a saturated carbon", "reaction_enthalpy_kcal_per_mol": 26.7, "delta_g_kcal_per_mol": 26.3}